Vibrations (calculated, gas phase, harmonic):

CP(C)c1ccc(F)c(F)c1Oc1nnno1, C9H8F2N3O2P

Harmonic vibrations (cm^-1): 36, 57, 63, 69, 90, 148, 161, 181, 196, 223, 228, 251, 282, 304, 309, 323, 361, 374, 389, 508, 554, 591, 614, 639, 672, 678, 694, 730, 730, 755, 780, 802, 826, 835, 892, 910, 920, 964, 974, 998, 1032, 1056, 1138, 1150, 1239, 1259, 1299, 1319, 1324, 1334, 1423, 1452, 1466, 1466, 1472, 1479, 1481, 1545, 1603, 1647, 1658, 3031, 3034, 3119, 3120, 3132, 3138, 3194, 3219
Zero-point energy: 4.583 eV
Entropy at 298.15 K (vibrations below 60 cm^-1 counted as 60): 532.0 J/(mol K)
Rotational constants (GHz): 0.540, 0.380, 0.256

CP(C)c1ccc(N(/C=N\O)S(=O)(=O)[C@H]2CCCN[C@H]2Cl)nn1, C12H19ClN5O3PS

Harmonic vibrations (cm^-1): 19, 29, 36, 40, 44, 70, 97, 103, 110, 130, 149, 165, 176, 190, 199, 206, 217, 237, 255, 263, 281, 294, 307, 310, 328, 344, 391, 405, 410, 424, 452, 484, 487, 509, 528, 556, 563, 589, 627, 655, 685, 688, 723, 737, 747, 778, 807, 826, 831, 850, 866, 884, 889, 900, 924, 930, 940, 967, 971, 997, 1001, 1020, 1058, 1074, 1081, 1096, 1133, 1172, 1174, 1183, 1194, 1204, 1212, 1233, 1274, 1282, 1301, 1307, 1318, 1330, 1334, 1343, 1357, 1368, 1385, 1387, 1395, 1419, 1433, 1457, 1460, 1462, 1476, 1477, 1489, 1498, 1507, 1516, 1583, 1622, 1699, 3001, 3032, 3041, 3048, 3062, 3096, 3100, 3104, 3118, 3124, 3128, 3130, 3147, 3151, 3187, 3212, 3250, 3568, 3839
Zero-point energy: 8.882 eV
Entropy at 298.15 K (vibrations below 60 cm^-1 counted as 60): 679.3 J/(mol K)
Rotational constants (GHz): 0.346, 0.133, 0.118

CP(C)c1ccc(N)cn1, C7H11N2P

Harmonic vibrations (cm^-1): 40, 84, 156, 183, 211, 212, 248, 279, 311, 358, 367, 415, 417, 517, 610, 634, 663, 696, 726, 756, 832, 846, 853, 889, 917, 922, 975, 975, 1037, 1094, 1149, 1153, 1265, 1306, 1309, 1319, 1324, 1440, 1461, 1472, 1474, 1486, 1503, 1614, 1634, 1667, 3031, 3033, 3124, 3124, 3129, 3130, 3141, 3175, 3197, 3568, 3671
Zero-point energy: 4.657 eV
Entropy at 298.15 K (vibrations below 60 cm^-1 counted as 60): 423.7 J/(mol K)
Rotational constants (GHz): 2.864, 0.630, 0.595

CP(C)c1ccc(/N=C/[C@H]2C[C@H]3[C@@H](C[C@H]3C(=O)O)N2)o1, C14H19N2O3P

Harmonic vibrations (cm^-1): 15, 24, 32, 40, 48, 78, 92, 101, 118, 156, 166, 194, 208, 229, 257, 265, 290, 318, 337, 356, 382, 415, 439, 456, 505, 511, 574, 607, 616, 642, 663, 687, 690, 699, 723, 777, 787, 805, 813, 833, 835, 850, 875, 890, 892, 915, 921, 937, 946, 972, 973, 979, 989, 1026, 1027, 1062, 1076, 1103, 1133, 1142, 1148, 1163, 1170, 1194, 1214, 1221, 1232, 1248, 1260, 1270, 1301, 1308, 1314, 1325, 1328, 1344, 1362, 1387, 1392, 1426, 1440, 1465, 1470, 1474, 1476, 1483, 1485, 1503, 1531, 1628, 1675, 1809, 3028, 3033, 3035, 3048, 3056, 3064, 3081, 3087, 3118, 3122, 3123, 3123, 3133, 3133, 3157, 3259, 3274, 3472, 3769
Zero-point energy: 8.657 eV
Entropy at 298.15 K (vibrations below 60 cm^-1 counted as 60): 611.0 J/(mol K)
Rotational constants (GHz): 0.799, 0.107, 0.103

CP(C)c1ccc(/N=C/[C@H]2C[C@@H]3[C@H](C(=O)O)C[C@@H]3N2)o1, C14H19N2O3P

Harmonic vibrations (cm^-1): 15, 31, 34, 43, 52, 72, 96, 103, 122, 146, 179, 192, 194, 209, 254, 255, 258, 317, 346, 386, 407, 419, 439, 454, 494, 574, 585, 620, 637, 643, 663, 686, 690, 721, 723, 765, 803, 810, 812, 818, 834, 846, 874, 886, 892, 908, 915, 930, 946, 951, 972, 977, 999, 1019, 1027, 1052, 1066, 1076, 1110, 1128, 1142, 1163, 1174, 1188, 1208, 1214, 1230, 1250, 1267, 1274, 1297, 1306, 1314, 1322, 1328, 1341, 1350, 1367, 1375, 1397, 1427, 1465, 1470, 1476, 1479, 1483, 1487, 1494, 1531, 1629, 1678, 1803, 3033, 3035, 3043, 3051, 3083, 3090, 3100, 3105, 3112, 3119, 3123, 3124, 3132, 3133, 3147, 3258, 3275, 3512, 3766
Zero-point energy: 8.657 eV
Entropy at 298.15 K (vibrations below 60 cm^-1 counted as 60): 611.8 J/(mol K)
Rotational constants (GHz): 0.660, 0.118, 0.107

CP(C)c1ccc(/N=C/[C@H]2C[C@@H]3[C@@H](C[C@H]3C(=O)O)N2)o1, C14H19N2O3P

Harmonic vibrations (cm^-1): 15, 24, 29, 36, 62, 65, 95, 125, 138, 145, 167, 186, 200, 215, 229, 250, 282, 306, 328, 357, 368, 400, 444, 450, 506, 531, 584, 611, 623, 644, 675, 687, 723, 731, 739, 762, 776, 799, 808, 829, 831, 862, 867, 887, 890, 914, 920, 933, 947, 970, 971, 984, 996, 1014, 1030, 1033, 1057, 1074, 1113, 1141, 1156, 1169, 1198, 1209, 1216, 1218, 1222, 1257, 1266, 1278, 1286, 1302, 1314, 1329, 1330, 1339, 1350, 1359, 1371, 1387, 1417, 1460, 1466, 1469, 1476, 1477, 1483, 1489, 1525, 1628, 1674, 1812, 2994, 3031, 3033, 3059, 3066, 3077, 3084, 3086, 3104, 3112, 3122, 3122, 3132, 3133, 3145, 3259, 3273, 3533, 3770
Zero-point energy: 8.645 eV
Entropy at 298.15 K (vibrations below 60 cm^-1 counted as 60): 611.7 J/(mol K)
Rotational constants (GHz): 0.546, 0.142, 0.131